Electron affinities of radicals, computed (isolated molecules, 298.15 K, machine-learned potential, ±1.8 kJ/mol):

radical: anion | electron affinity (kJ/mol)
- N[N]c1ccc(S)nc1: N[N-]c1ccc(S)nc1 | 150.4
- NNc1ccc([S])nc1: NNc1ccc([S-])nc1 | 232.6
- [NH]Nc1ccc[nH]1: [NH-]Nc1ccc[nH]1 | 59.7
- N[N]c1ccc[nH]1: N[N-]c1ccc[nH]1 | 68.3
- NNC1=CC=C[N]1: NNc1ccc[n-]1 | 170.3
- [NH]Nc1cccc(F)c1: [NH-]Nc1cccc(F)c1 | 74.2
- N[N]c1cccc(F)c1: N[N-]c1cccc(F)c1 | 135.8
- [NH]Nc1ccccc1F: [NH-]Nc1ccccc1F | 67.8
- N[N]c1ccccc1F: N[N-]c1ccccc1F | 125.3
- [NH]Nc1ccccn1: [NH-]Nc1ccccn1 | 69.9
- N[N]c1ccccn1: N[N-]c1ccccn1 | 127.1
- [NH]Nc1cccnn1: [NH-]Nc1cccnn1 | 92.1
- N[N]c1cccnn1: N[N-]c1cccnn1 | 149.7
- [NH]Nc1ccco1: [NH-]Nc1ccco1 | 56.5
- N[N]c1ccco1: N[N-]c1ccco1 | 87.5
- [NH]Nc1ccn[nH]1: [NH-]Nc1ccn[nH]1 | 87.1
- N[N]c1ccn[nH]1: N[N-]c1ccn[nH]1 | 113.7
- NNC1=CC=N[N]1: NNc1ccn[n-]1 | 231.8
- [NH]Nc1ccncn1: [NH-]Nc1ccncn1 | 113.4
- N[N]c1ccncn1: N[N-]c1ccncn1 | 176.6
- [NH]Nc1ccno1: [NH-]Nc1ccno1 | 98.5
- N[N]c1ccno1: N[N-]c1ccno1 | 145.2
- [NH]Nc1ccsn1: [NH-]Nc1ccsn1 | 70.0
- [NH]Nc1cnc[nH]1: [NH-]Nc1cnc[nH]1 | 81.1
- N[N]c1cnc[nH]1: N[N-]c1cnc[nH]1 | 93.4